Computed positions (Å), relaxed positions (Å), forces (eV/Å, ±0.009) and work on the way back, half of force times distance (eV), distorted molecules. Atoms in the order of the SMILES, hydrogens last

# N#Cc1ccc(/C=C/C(=O)OCCCl)cc1

26
positions, relaxed positions, forces, work
N 3.913 0.355 -5.688 3.869 0.295 -5.799 0.715 0.150 -1.280 0.051
C 3.255 0.105 -4.785 3.271 0.147 -4.818 0.321 0.207 -0.412 0.014
C 2.539 -0.089 -3.603 2.527 -0.038 -3.606 -1.330 6.343 -6.698 0.180
C 2.883 -0.900 -2.752 2.887 -1.048 -2.715 4.492 -10.136 7.443 0.897
C 2.163 -1.145 -1.635 2.160 -1.217 -1.546 -2.016 -1.726 4.677 0.273
C 0.975 -0.407 -1.272 1.071 -0.393 -1.246 2.987 -0.335 -1.186 0.126
C 0.381 -0.722 -0.031 0.343 -0.627 -0.002 -5.418 2.490 3.080 0.266
C -0.826 0.025 0.419 -0.743 0.032 0.423 10.147 -20.150 10.394 0.371
C -1.424 -0.314 1.676 -1.363 -0.340 1.709 0.488 -2.892 4.614 0.129
O -0.949 -1.222 2.510 -0.975 -1.207 2.455 -2.275 3.850 -3.564 0.156
O -2.543 0.437 1.973 -2.443 0.425 1.950 1.449 -0.768 -1.134 0.090
C -3.253 0.163 3.217 -3.124 0.156 3.178 8.825 -2.994 -1.030 0.600
C -2.432 0.591 4.340 -2.408 0.745 4.368 -8.735 5.965 -0.301 0.350
Cl -2.305 2.633 4.161 -2.318 2.521 4.261 -0.128 -2.503 0.550 0.169
C 0.704 0.675 -2.130 0.725 0.618 -2.151 2.189 -1.392 -1.274 0.076
C 1.582 0.783 -3.277 1.442 0.798 -3.320 -6.930 4.858 -0.099 0.524
H 3.678 -1.666 -2.806 3.727 -1.687 -2.939 -0.049 0.940 -0.802 0.042
H 2.447 -2.019 -0.833 2.437 -2.000 -0.853 -0.444 2.257 -2.358 0.047
H 0.718 -1.437 0.724 0.717 -1.419 0.638 0.216 -0.112 -0.802 0.033
H -1.021 0.672 -0.020 -1.208 0.837 -0.127 -6.341 18.142 -12.224 2.744
H -4.095 0.524 3.003 -4.106 0.602 3.060 -6.904 2.892 -0.549 0.135
H -3.165 -0.888 3.309 -3.210 -0.921 3.315 -0.862 -1.495 0.076 0.044
H -3.047 0.375 5.179 -2.953 0.502 5.277 0.016 0.366 1.317 0.089
H -1.544 0.336 4.406 -1.394 0.368 4.441 8.144 -2.517 0.259 0.575
H -0.117 1.334 -1.969 -0.107 1.274 -1.940 -0.283 0.511 -0.120 -0.018
H 1.138 1.616 -4.016 1.173 1.579 -4.015 1.723 -1.950 1.423 0.067

Sum of the work: 8.028 eV. Energy above the relaxed shape: 7.455 eV

# O[C@H](/C=C\Cl)c1ccc(C(F)(F)F)cc1

23
positions, relaxed positions, forces, work
O 2.418 1.507 -0.724 2.450 1.527 -0.746 3.259 2.001 -1.306 0.087
C 2.052 0.178 -0.553 1.984 0.205 -0.514 -2.872 1.316 1.094 0.137
C 1.970 -0.576 -1.854 2.001 -0.580 -1.792 1.072 -0.641 2.700 0.102
C 2.437 -1.805 -1.984 2.531 -1.786 -1.973 -0.298 0.335 -1.984 -0.022
Cl 3.198 -2.710 -0.857 3.295 -2.701 -0.719 1.318 -1.364 2.725 0.246
C 0.534 0.315 0.121 0.579 0.284 0.035 6.171 -3.742 -2.282 0.295
C -0.132 1.416 0.080 -0.133 1.477 0.048 -2.178 3.652 -0.062 0.113
C -1.483 1.498 0.540 -1.430 1.510 0.552 2.541 9.019 -2.004 0.109
C -2.094 0.523 0.999 -2.012 0.350 1.040 -0.629 -11.846 3.899 1.079
C -3.492 0.318 1.632 -3.419 0.360 1.556 3.776 1.274 -1.380 0.217
F -3.871 1.593 1.800 -3.853 1.595 1.823 -1.446 -0.356 1.652 0.006
F -3.479 -0.498 2.723 -3.541 -0.357 2.681 -0.458 1.715 -0.790 0.152
F -4.259 -0.215 0.736 -4.275 -0.171 0.670 -1.660 -0.948 -0.569 0.011
C -1.212 -0.809 1.021 -1.306 -0.852 1.028 -1.900 -0.913 0.895 0.112
C 0.115 -0.919 0.598 -0.016 -0.880 0.526 -7.070 6.543 1.121 0.550
H 3.404 1.686 -1.009 3.353 1.465 -1.063 -2.976 -1.146 0.835 0.180
H 2.597 -0.228 0.282 2.614 -0.294 0.226 0.596 -0.867 -0.268 0.041
H 1.533 -0.100 -2.652 1.530 -0.106 -2.645 -0.935 1.063 -1.653 -0.008
H 2.512 -2.393 -2.870 2.513 -2.301 -2.920 -0.715 0.417 -1.014 0.044
H 0.350 2.311 -0.272 0.332 2.377 -0.321 -0.025 0.087 -0.155 0.007
H -1.948 2.556 0.622 -1.981 2.439 0.568 0.734 -1.805 -0.486 0.107
H -1.687 -1.776 1.429 -1.761 -1.751 1.417 0.425 1.758 -0.638 0.010
H 0.554 -1.760 0.507 0.538 -1.810 0.518 3.270 -5.555 -0.331 0.111

Sum of the work: 3.686 eV. Energy above the relaxed shape: 3.655 eV